Reaction thermochemistry, computed (gas phase, 298.15 K, ±2 kJ/mol):

{"reaction": "CS(=O)CCCl + ClCl (chlorine) → O=S(CCl)CCCl + Cl (hydrogen chloride)", "type": "chlorination of a saturated carbon", "delta_h_kj_per_mol": -103.5}
{"reaction": "CS(=O)CCCl → C=CS(C)=O + Cl (hydrogen chloride)", "type": "loss of hydrogen chloride", "delta_h_kj_per_mol": 62.1}
{"reaction": "CS(=O)(=O)C=CC=CC=O + O (water) → CS(=O)(=O)C(O)CC=CC=O", "type": "addition of water to the C=C bond", "delta_h_kj_per_mol": -39.2}
{"reaction": "CS(=O)(=O)C=CC=CC=O + C=CC=C (1,3-butadiene) → CS(=O)(=O)C1CC=CCC1C=CC=O", "type": "Diels-Alder reaction with 1,3-butadiene", "delta_h_kj_per_mol": -161.8}